Computed electron affinities of radicals (isolated molecules, 298.15 K, ±0.6 kcal/mol)

radical	anion	electron affinity (kcal/mol)
CC(=O)[CH]NC(=O)NCCc1ccccc1	CC(=O)[CH-]NC(=O)NCCc1ccccc1	46.1
[CH2]C(=O)CNC(=O)NCCc1ccccc1	[CH2-]C(=O)CNC(=O)NCCc1ccccc1	58.6
CC(=O)CNC(=O)[N]CCc1ccccc1	CC(=O)CNC(=O)[N-]CCc1ccccc1	65.7
CC(=O)C[N]C(=O)NCCc1ccccc1	CC(=O)C[N-]C(=O)NCCc1ccccc1	66.4